**Computed bond strengths (gas phase, 298.15 K, some bonds left out, machine-learned potential, ±0.02 eV)**

**CC(=O)OC1COC(=O)C1C(F)(F)F**

| bond | radicals formed | bond dissociation enthalpy (eV) |
| --- | --- | --- |
| C-C | [CH3] + O=[C]OC1COC(=O)C1C(F)(F)F | 4.187 |
| C-O | C[C]=O + [O]C1COC(=O)C1C(F)(F)F | 4.422 |
| C-O | CC([O])=O + O=C1OC[CH]C1C(F)(F)F | 3.804 |
| C-C | CC(=O)OC1[CH]C(=O)OC1 + F[C](F)F | 4.006 |
| C-F | CC(=O)OC1COC(=O)C1[C](F)F + [F] | 5.476 |
| C-H | [CH2]C(=O)OC1COC(=O)C1C(F)(F)F + [H] | 4.277 |
| C-H | CC(=O)O[C]1COC(=O)C1C(F)(F)F + [H] | 4.325 |
| C-H | CC(=O)OC1[CH]OC(=O)C1C(F)(F)F + [H] | 4.291 |
| C-H | CC(=O)OC1COC(=O)[C]1C(F)(F)F + [H] | 4.307 |

**CC(=O)OC1COC(=O)C1OC(F)(F)F**

| bond | radicals formed | bond dissociation enthalpy (eV) |
| --- | --- | --- |
| C-C | [CH3] + O=[C]OC1COC(=O)C1OC(F)(F)F | 4.205 |
| C-O | C[C]=O + [O]C1COC(=O)C1OC(F)(F)F | 4.403 |
| C-O | CC([O])=O + O=C1OC[CH]C1OC(F)(F)F | 3.797 |
| C-O | CC(=O)OC1[CH]C(=O)OC1 + [O]C(F)(F)F | 3.869 |
| C-O | CC(=O)OC1COC(=O)C1[O] + F[C](F)F | 4.395 |
| C-F | CC(=O)OC1COC(=O)C1O[C](F)F + [F] | 5.526 |
| C-H | [CH2]C(=O)OC1COC(=O)C1OC(F)(F)F + [H] | 4.284 |
| C-H | CC(=O)O[C]1COC(=O)C1OC(F)(F)F + [H] | 4.316 |
| C-H | CC(=O)OC1[CH]OC(=O)C1OC(F)(F)F + [H] | 4.256 |
| C-H | CC(=O)OC1COC(=O)[C]1OC(F)(F)F + [H] | 4.053 |

**CC(C)(C)C1CCOC1=O**

| bond | radicals formed | bond dissociation enthalpy (eV) |
| --- | --- | --- |
| C-C | [CH3] + C[C](C)C1CCOC1=O | 3.764 |
| C-C | C[C](C)C + O=C1[CH]CCO1 | 3.542 |
| C-H | [CH2]C(C)(C)C1CCOC1=O + [H] | 4.419 |
| C-H | CC(C)(C)[C]1CCOC1=O + [H] | 3.984 |
| C-H | CC(C)(C)C1[CH]COC1=O + [H] | 4.263 |
| C-H | CC(C)(C)C1C[CH]OC1=O + [H] | 4.209 |

**CC(C)C1C(=O)OCC1F**

| bond | radicals formed | bond dissociation enthalpy (eV) |
| --- | --- | --- |
| C-C | [CH3] + C[CH]C1C(=O)OCC1F | 3.821 |
| C-C | C[CH]C + O=C1[CH]C(F)CO1 | 3.722 |
| C-F | CC(C)C1[CH]COC1=O + [F] | 4.827 |
| C-H | [CH2]C(C)C1C(=O)OCC1F + [H] | 4.409 |
| C-H | C[C](C)C1C(=O)OCC1F + [H] | 4.223 |
| C-H | CC(C)[C]1C(=O)OCC1F + [H] | 4.026 |
| C-H | CC(C)C1C(=O)O[CH]C1F + [H] | 4.199 |
| C-H | CC(C)C1[C](F)COC1=O + [H] | 4.333 |

**CC(C)C1COC(=O)C1C(F)F**

| bond | radicals formed | bond dissociation enthalpy (eV) |
| --- | --- | --- |
| C-C | [CH3] + C[CH]C1COC(=O)C1C(F)F | 3.802 |
| C-C | C[CH]C + O=C1OC[CH]C1C(F)F | 3.779 |
| C-C | CC(C)C1[CH]C(=O)OC1 + F[CH]F | 3.867 |
| C-F | CC(C)C1COC(=O)C1[CH]F + [F] | 5.226 |
| C-H | [CH2]C(C)C1COC(=O)C1C(F)F + [H] | 4.410 |
| C-H | C[C](C)C1COC(=O)C1C(F)F + [H] | 4.172 |
| C-H | CC(C)[C]1COC(=O)C1C(F)F + [H] | 4.216 |
| C-H | CC(C)C1[CH]OC(=O)C1C(F)F + [H] | 4.237 |
| C-H | CC(C)C1COC(=O)[C]1C(F)F + [H] | 4.121 |
| C-H | CC(C)C1COC(=O)C1[C](F)F + [H] | 4.477 |

**CC1C(=O)OCC1c1ccc([N+](=O)[O-])cc1**

| bond | radicals formed | bond dissociation enthalpy (eV) |
| --- | --- | --- |
| C-C | [CH3] + O=C1[CH]C(c2ccc([N+](=O)[O-])cc2)CO1 | 3.758 |
| C-C | CC1[CH]COC1=O + O=[N+]([O-])c1cc[c]cc1 | 4.442 |
| C-H | [CH2]C1C(=O)OCC1c1ccc([N+](=O)[O-])cc1 + [H] | 4.445 |
| C-H | C[C]1C(=O)OCC1c1ccc([N+](=O)[O-])cc1 + [H] | 3.964 |
| C-H | CC1C(=O)O[CH]C1c1ccc([N+](=O)[O-])cc1 + [H] | 4.201 |
| C-H | CC1[C](c2ccc([N+](=O)[O-])cc2)COC1=O + [H] | 3.746 |
| C-H | CC1C(=O)OCC1c1[c]cc([N+](=O)[O-])cc1 + [H] | 4.886 |
| C-H | CC1C(=O)OCC1c1c[c]c([N+](=O)[O-])cc1 + [H] | 5.019 |

**CC1CCOC1=O**

| bond | radicals formed | bond dissociation enthalpy (eV) |
| --- | --- | --- |
| C-C | [CH3] + O=C1[CH]CCO1 | 3.709 |
| C-H | [CH2]C1CCOC1=O + [H] | 4.437 |
| C-H | C[C]1CCOC1=O + [H] | 3.950 |
| C-H | CC1[CH]COC1=O + [H] | 4.314 |
| C-H | CC1C[CH]OC1=O + [H] | 4.215 |

**CC1COC(=O)C1**

| bond | radicals formed | bond dissociation enthalpy (eV) |
| --- | --- | --- |
| C-C | [CH3] + O=C1C[CH]CO1 | 3.848 |
| C-H | [CH2]C1COC(=O)C1 + [H] | 4.444 |
| C-H | C[C]1COC(=O)C1 + [H] | 4.198 |
| C-H | CC1[CH]OC(=O)C1 + [H] | 4.228 |
| C-H | CC1[CH]C(=O)OC1 + [H] | 4.158 |